Conformers (computed, gas phase, atoms numbered as in the SMILES, hydrogens last, machine-learned potential, ±0.4 kJ/mol)

CCOc1cc(CCc2ccc(P(C)C)cc2)c(C)cn1

| conformer | shape | relative energy (kJ/mol) |
| --- | --- | --- |
| 1 | C1-C2-O3-C4 -179°; C2-O3-C4-C5 178°; C5-C6-C7-C8 -90°; C6-C7-C8-C9 58°; C7-C8-C9-C10 -96° | 0.0 |
| 2 | C1-C2-O3-C4 -179°; C2-O3-C4-C5 -179°; C5-C6-C7-C8 -92°; C6-C7-C8-C9 63°; C7-C8-C9-C10 -97° | 2.3 |
| 3 | C1-C2-O3-C4 -81°; C2-O3-C4-C5 179°; C5-C6-C7-C8 -91°; C6-C7-C8-C9 -178°; C7-C8-C9-C10 -85° | 6.8 |
| 4 | C1-C2-O3-C4 82°; C2-O3-C4-C5 -180°; C5-C6-C7-C8 0°; C6-C7-C8-C9 -180°; C7-C8-C9-C10 -83° | 8.6 |
| 5 | C1-C2-O3-C4 179°; C2-O3-C4-C5 -179°; C5-C6-C7-C8 -91°; C6-C7-C8-C9 175°; C7-C8-C9-C10 25° | 9.1 |

CCOc1cc(CCc2snc3c2CC3)cc(C)c1C(=O)O

| conformer | shape | relative energy (kJ/mol) |
| --- | --- | --- |
| 1 | C1-C2-O3-C4 -178°; C2-O3-C4-C5 76°; C5-C6-C7-C8 -96°; C6-C7-C8-C9 51°; C7-C8-C9-S10 79° | 0.0 |
| 2 | C1-C2-O3-C4 -96°; C2-O3-C4-C5 24°; C5-C6-C7-C8 -77°; C6-C7-C8-C9 67°; C7-C8-C9-S10 -113° | 6.9 |
| 3 | C1-C2-O3-C4 179°; C2-O3-C4-C5 -1°; C5-C6-C7-C8 154°; C6-C7-C8-C9 -61°; C7-C8-C9-S10 -174° | 11.3 |
| 4 | C1-C2-O3-C4 -179°; C2-O3-C4-C5 -2°; C5-C6-C7-C8 86°; C6-C7-C8-C9 179°; C7-C8-C9-S10 97° | 13.5 |
| 5 | C1-C2-O3-C4 -179°; C2-O3-C4-C5 -2°; C5-C6-C7-C8 -88°; C6-C7-C8-C9 179°; C7-C8-C9-S10 93° | 14.2 |

CCOc1cc(CN)[nH]n1

| conformer | shape | relative energy (kJ/mol) |
| --- | --- | --- |
| 1 | C1-C2-O3-C4 -178°; C2-O3-C4-C5 180°; C5-C6-C7-N8 -152°; C6-C7-N8-H19 72° | 0.0 |
| 2 | C1-C2-O3-C4 80°; C2-O3-C4-C5 -180°; C5-C6-C7-N8 152°; C6-C7-N8-H19 169° | 2.3 |
| 3 | C1-C2-O3-C4 -179°; C2-O3-C4-C5 -179°; C5-C6-C7-N8 -85°; C6-C7-N8-H19 59° | 8.0 |
| 4 | C1-C2-O3-C4 179°; C2-O3-C4-C5 179°; C5-C6-C7-N8 -30°; C6-C7-N8-H19 -62° | 9.9 |